A distorted molecule, calculated positions (nm), displacements from the relaxed shape (nm), forces (kJ/mol/nm, ±9) and work on the way back, half of force times distance (kJ/mol). Atoms in the order of the SMILES, hydrogens last

**NC(=O)CCC(=O)S**

atom x y z dx dy dz Fx Fy Fz work
N1 0.2148 0.0833 -0.0959 -0.0010 -0.0012 -0.0008 -188 989 -448 0.3
C2 0.1034 0.1023 -0.0226 -0.0007 -0.0026 -0.0025 -707 1521 541 2.4
O3 0.0356 0.2060 -0.0304 -0.0007 0.0007 -0.0011 739 -1324 -64 0.7
C4 0.0743 -0.0013 0.0831 0.0003 0.0011 0.0003 -362 -725 -27 0.5
C5 -0.0787 -0.0180 0.0984 -0.0029 0.0015 -0.0009 2052 -1093 339 3.9
C6 -0.1352 -0.0789 -0.0247 0.0025 0.0012 -0.0001 -598 -346 -762 0.9
O7 -0.0721 -0.1164 -0.1211 0.0022 0.0001 -0.0009 -273 238 640 0.6
S8 -0.3142 -0.0920 -0.0134 0.0011 0.0021 0.0017 132 -623 -1312 1.7
H9 0.2299 0.1539 -0.1674 -0.0011 0.0051 0.0034 113 -534 228 1.0
H10 0.2548 -0.0070 -0.1039 0.0030 0.0014 0.0015 250 -435 -162 0.1
H11 0.1174 0.0326 0.1781 0.0000 0.0018 0.0009 -80 -4 -246 0.1
H12 0.1206 -0.0987 0.0569 -0.0003 -0.0019 0.0012 -254 555 183 0.4
H13 -0.1213 0.0760 0.1180 0.0016 -0.0013 0.0009 -713 1210 127 1.3
H14 -0.0986 -0.0832 0.1841 0.0011 0.0007 0.0000 -148 19 -154 0.1
H15 -0.3250 -0.1534 -0.1381 0.0008 -0.0031 -0.0022 38 552 1116 2.1

Sum of the work: 16.0 kJ/mol. Energy above the relaxed shape: 16.0 kJ/mol